Computed acidities (gas phase, 298.15 K, machine-learned potential, ±0.02 eV)

CCc1cc(NC(C)=O)on1

ion formed: atom | deprotonation enthalpy (eV)
- CCc1cc([N-]C(C)=O)on1: N | 14.637
- [CH2-]C(=O)Nc1cc(CC)no1: C | 15.611

N#CCNC(=O)NCBr

- N#CC[N-]C(=O)NCBr: N | 14.437
- N#C[CH-]NC(=O)NCBr: C | 15.088

COCNc1cccc(CO)c1

- COC[N-]c1cccc(CO)c1: N | 15.486
- COCNc1cccc(C[O-])c1: O | 16.073

CS(=O)(=O)c1cc(-c2ccc(F)cc2)[nH]n1

- CS(=O)(=O)c1cc(-c2ccc(F)cc2)[n-]n1: N | 14.155
- [CH2-]S(=O)(=O)c1cc(-c2ccc(F)cc2)[nH]n1: C | 15.797